Calculated isomers (gas phase, 298.15 K, ±0.02 eV)

C6H9BrF3NO2:

isomer,relative enthalpy (eV)
CO[C@H]1NC[C@@H](Br)[C@@H]1OC(F)(F)F,1.210
CC(=O)N[C@H](Br)CCOC(F)(F)F,0.000

C7H5ClN2O:

isomer,relative enthalpy (eV)
Clc1cc(-c2ccco2)n[nH]1,1.015
C=Cc1cc(C=O)nc(Cl)n1,0.663
Nc1cc(Cl)c2occc2n1,0.000

C8H11N3O2:

isomer,relative enthalpy (eV)
CCOCc1ccc(C(N)=O)nn1,1.447
CN(C)c1nc(N)ccc1C(=O)O,0.000